Reaction thermochemistry, calculated (isolated molecules, 298.15 K, ±2 kJ/mol)

reaction: type; heat of reaction (kJ/mol); Gibbs energy of reaction (kJ/mol)
O=[N+]([O-])NC=CBr + hydrogen chloride, Cl -> O=[N+]([O-])NC=CCl + hydrogen bromide, Br: exchange of bromine for chlorine; 6; 6
C=CCOC(=O)C(N)S + 1,3-butadiene, C=CC=C -> NC(S)C(=O)OCC1CC=CCC1: Diels-Alder reaction with 1,3-butadiene; -169; -107
CN(C)CC=CBr + hydrogen chloride, Cl -> CN(C)CCC(Cl)Br: addition of hydrogen chloride to the C=C bond; -59; -14
ON=Cc1ccn[nH]1 + chlorine, ClCl -> ON=Cc1[nH]ncc1Cl + hydrogen chloride, Cl: chlorination of the aromatic ring; -109; -108
NN1CCC(F)C1 + chlorine, ClCl -> NN1CC(F)CC1Cl + hydrogen chloride, Cl: chlorination of a saturated carbon; -134; -132
c1nnc2c(n1)OCO2 + nitric acid, O[N+](=O)[O-] -> O=[N+]([O-])c1nnc2c(n1)OCO2 + water, O: nitration of the aromatic ring with nitric acid; -87; -81
CP(C)C1C=CCCC1 + hydrogen chloride, Cl -> CP(C)C1CCCCC1Cl: addition of hydrogen chloride to the C=C bond; -62; -14
O=CCS(=O)(=O)NCS + hydrogen, [H][H] -> O=S(=O)(CCO)NCS: hydrogenation of the C=O bond; -89; -52